Distorted molecules, calculated positions (Å) and forces (eV/Å, ±0.009). Atoms in the order of the SMILES, hydrogens last

## CS/C=C/[C@H](C=O)NC(C)=O

Energy above the relaxed shape: 4.879 eV

{"atoms": ["C", "S", "C", "C", "C", "C", "O", "N", "C", "C", "O", "H", "H", "H", "H", "H", "H", "H", "H", "H", "H", "H"],
 "positions": [[-3.511, -1.629, -1.721], [-2.312, -0.329, -2.421], [-1.413, 0.241, -0.905], [-0.192, 0.809, -1.111], [0.576, 1.286, 0.304], [0.807, 2.668, 0.098], [2.048, 3.103, 0.156], [1.461, 0.456, 0.598], [1.375, -0.754, 1.31], [2.761, -1.391, 1.695], [0.405, -1.078, 1.652], [-2.782, -2.461, -1.291], [-4.082, -1.841, -2.48], [-3.903, -1.199, -0.985], [-2.098, 0.206, -0.016], [0.307, 0.885, -1.959], [-0.234, 1.264, 1.054], [0.136, 3.38, -0.222], [2.485, 0.893, 0.585], [3.672, -0.936, 1.324], [2.586, -2.479, 1.538], [2.731, -1.166, 2.756]],
 "forces": [[9.643, -2.327, -0.806], [-0.008, -0.164, 1.202], [-0.731, 0.001, -2.164], [-3.473, -0.286, 6.946], [-10.061, 2.462, -3.09], [8.855, 2.112, 0.312], [-4.459, -1.5, -0.081], [12.61, -3.224, 1.646], [13.577, 6.185, -4.82], [-2.116, -0.108, 0.214], [-13.999, -6.099, 5.187], [-1.962, 1.295, -1.285], [-3.099, -1.613, -3.793], [-3.775, 3.334, 5.831], [1.469, 0.129, -0.6], [2.119, 0.087, -3.712], [-0.536, -0.109, -0.214], [-2.207, 1.032, -0.439], [-2.764, -1.281, -0.215], [-0.151, -0.28, -0.601], [0.795, 0.786, 0.111], [0.276, -0.435, 0.371]]}

## C=C[C@H](S/C=C/OC(F)(F)F)[Si](C)(C)C

Energy above the relaxed shape: 0.490 eV

{"atoms": ["C", "C", "C", "S", "C", "C", "O", "C", "F", "F", "F", "Si", "C", "C", "C", "H", "H", "H", "H", "H", "H", "H", "H", "H", "H", "H", "H", "H", "H", "H"],
 "positions": [[0.849, 1.502, 2.274], [0.896, 0.325, 1.621], [0.547, 0.104, 0.164], [-0.762, -1.155, -0.025], [-2.006, -0.387, 0.874], [-3.265, -0.299, 0.297], [-4.341, 0.146, 1.121], [-5.397, 0.655, 0.431], [-6.279, 0.992, 1.285], [-5.893, -0.252, -0.43], [-4.968, 1.71, -0.285], [2.069, -0.38, -0.859], [2.766, -1.986, -0.138], [3.29, 1.0, -0.728], [1.499, -0.651, -2.628], [0.466, 2.358, 1.752], [1.119, 1.572, 3.283], [1.221, -0.588, 2.177], [0.19, 1.026, -0.231], [-1.91, -0.087, 1.894], [-3.518, -0.563, -0.703], [3.622, -2.338, -0.764], [2.042, -2.776, -0.144], [3.111, -1.873, 0.855], [2.919, 1.928, -1.094], [4.18, 0.755, -1.256], [3.601, 1.16, 0.328], [0.816, -1.431, -2.725], [1.014, 0.271, -3.055], [2.357, -0.848, -3.231]],
 "forces": [[-0.5, -1.081, -1.717], [0.28, -0.707, 0.458], [0.462, -0.481, 1.028], [0.771, 0.005, -0.081], [-3.608, 0.087, -1.518], [1.664, 0.53, 2.487], [0.802, -0.654, -0.733], [2.498, -0.896, -0.95], [-1.472, 0.683, 0.761], [-0.135, 0.529, 0.173], [-0.78, -0.093, -0.022], [-0.368, -0.746, 0.112], [0.576, 0.373, -1.794], [0.122, -0.311, 1.464], [0.307, 2.453, 0.348], [0.021, 0.449, -0.006], [0.34, 0.179, 1.182], [-0.233, 0.787, -0.5], [-0.462, 0.814, -0.48], [0.346, 0.145, 0.49], [-0.07, -0.158, -0.505], [-0.527, 0.28, 0.461], [-0.558, -0.426, -0.05], [0.434, 0.222, 1.097], [-0.359, 0.753, -0.363], [0.789, -0.184, -0.606], [-0.316, -0.125, -0.564], [-1.119, -1.397, -0.101], [0.447, -0.778, 0.501], [0.647, -0.253, -0.573]]}

## C#CCOC(=O)C[C@H]1CO1

Energy above the relaxed shape: 1.744 eV

{"atoms": ["C", "C", "C", "O", "C", "O", "C", "C", "C", "O", "H", "H", "H", "H", "H", "H", "H", "H"],
 "positions": [[-4.347, 1.737, 0.094], [-3.425, 0.929, 0.255], [-2.335, -0.075, 0.506], [-1.109, 0.64, 0.2], [-0.08, -0.303, 0.293], [-0.067, -1.352, 0.742], [1.277, 0.407, -0.107], [2.377, -0.332, 0.153], [2.903, -1.144, -0.977], [3.599, 0.108, -0.491], [-5.118, 2.388, -0.121], [-2.496, -0.972, -0.109], [-2.319, -0.378, 1.55], [1.256, 1.417, 0.5], [1.169, 0.844, -1.058], [2.612, -0.702, 1.208], [3.575, -2.055, -0.695], [2.513, -1.098, -1.874]],
 "forces": [[3.201, -2.842, 0.521], [-1.53, 0.85, 0.01], [-1.386, 1.727, -0.228], [0.285, -2.935, 0.0], [2.916, 7.118, -1.937], [-1.456, -4.995, 1.823], [-6.494, 5.328, 1.991], [5.852, -4.121, 1.042], [4.669, -0.987, 6.532], [-1.315, -0.996, -0.702], [-0.975, 0.887, -0.204], [0.327, 0.401, 0.019], [-0.077, 0.019, 0.024], [0.042, -1.826, -0.591], [0.21, -0.088, -1.641], [-0.761, 0.467, -1.572], [-1.583, 1.633, -0.79], [-1.925, 0.36, -4.299]]}

## COCC[C@H](CC=O)C(F)(F)F

Energy above the relaxed shape: 0.588 eV

{"atoms": ["C", "O", "C", "C", "C", "C", "C", "O", "C", "F", "F", "F", "H", "H", "H", "H", "H", "H", "H", "H", "H", "H", "H"],
 "positions": [[1.479, -2.059, -1.631], [0.984, -0.853, -1.095], [-0.412, -0.74, -1.289], [-0.834, 0.688, -0.821], [-0.802, 0.845, 0.75], [0.623, 0.944, 1.285], [1.339, 2.179, 0.823], [0.824, 3.085, 0.213], [-1.576, -0.168, 1.562], [-1.719, 0.236, 2.833], [-2.807, -0.367, 1.075], [-0.976, -1.368, 1.609], [2.551, -2.078, -1.461], [1.283, -2.118, -2.706], [1.02, -2.925, -1.143], [-0.636, -0.792, -2.361], [-0.923, -1.581, -0.807], [-1.946, 0.698, -1.055], [-0.351, 1.39, -1.257], [-1.301, 1.796, 0.942], [0.625, 0.979, 2.379], [1.216, 0.077, 0.996], [2.407, 2.228, 1.099]],
 "forces": [[0.024, -0.016, -0.023], [0.096, -0.207, -0.058], [0.367, 1.335, -0.342], [-5.408, -7.046, 4.211], [0.553, 0.76, -0.815], [-0.048, -0.012, 0.155], [0.003, 0.04, 0.011], [0.011, -0.038, 0.004], [0.005, -0.138, -0.403], [0.045, 0.033, -0.101], [-0.031, 0.004, -0.011], [-0.003, 0.014, 0.03], [0.007, -0.012, 0.008], [0.004, 0.002, 0.023], [0.002, 0.002, 0.003], [0.04, -0.135, -0.069], [-0.147, 0.351, 0.17], [1.268, 0.462, -0.095], [3.177, 4.555, -2.84], [0.006, 0.026, 0.138], [0.047, 0.008, 0.01], [-0.009, 0.011, -0.004], [-0.009, 0.002, -0.005]]}

## C=C(/C=C\C#N)C(=O)O

Energy above the relaxed shape: 0.435 eV

{"atoms": ["C", "C", "C", "C", "C", "N", "C", "O", "O", "H", "H", "H", "H", "H"],
 "positions": [[-0.417, 0.759, 1.103], [-0.353, -0.178, 0.189], [0.288, -0.077, -1.139], [1.197, 0.795, -1.555], [1.717, 1.853, -0.727], [2.173, 2.694, -0.048], [-0.937, -1.518, 0.451], [-1.011, -2.41, -0.348], [-1.532, -1.69, 1.679], [0.043, 1.742, 0.957], [-0.908, 0.574, 2.124], [0.001, -0.829, -1.839], [1.538, 0.775, -2.568], [-1.855, -2.508, 1.747]],
 "forces": [[-0.458, 1.564, 2.943], [0.367, -1.446, -1.044], [-0.546, -0.341, 0.658], [0.338, 1.117, 0.462], [0.705, 0.791, 0.639], [-0.648, -1.079, -0.954], [-1.55, -0.837, 0.838], [0.513, -0.12, -0.607], [2.751, 6.118, -0.572], [-0.371, -0.429, 0.053], [0.789, 0.209, -1.86], [-0.243, -0.389, -0.254], [0.237, -0.047, -0.318], [-1.885, -5.111, 0.015]]}

## C=CO[C@H](S)/C=C\C#N

Energy above the relaxed shape: 0.167 eV

{"atoms": ["C", "C", "O", "C", "S", "C", "C", "C", "N", "H", "H", "H", "H", "H", "H", "H"],
 "positions": [[-1.232, -2.169, -0.524], [-1.834, -0.988, -0.657], [-1.363, 0.241, -0.308], [-0.105, 0.29, 0.325], [-0.185, -0.112, 2.106], [0.364, 1.702, 0.228], [1.609, 2.059, -0.1], [2.62, 1.097, -0.417], [3.438, 0.32, -0.679], [-0.247, -2.306, -0.106], [-1.755, -3.045, -0.873], [-2.817, -0.892, -1.09], [0.595, -0.388, -0.163], [-0.615, -1.367, 1.941], [-0.446, 2.536, 0.479], [1.901, 3.098, -0.138]],
 "forces": [[-0.029, -0.002, -0.018], [0.022, -0.014, 0.007], [0.004, -0.02, -0.001], [-0.109, 0.067, 0.039], [0.007, 0.019, -0.004], [-1.8, 1.829, 0.556], [0.0, 0.078, 0.0], [-0.06, 0.035, 0.025], [0.033, -0.033, -0.012], [0.009, 0.0, 0.009], [0.01, 0.015, 0.004], [-0.004, 0.002, 0.003], [0.013, 0.004, -0.019], [-0.002, -0.013, -0.003], [1.904, -1.97, -0.584], [0.002, 0.001, -0.001]]}

## O=C=C(Cl)Cc1cccs1

Energy above the relaxed shape: 0.559 eV

{"atoms": ["O", "C", "C", "Cl", "C", "C", "C", "C", "C", "S", "H", "H", "H", "H", "H"],
 "positions": [[2.279, 2.9, -2.145], [1.675, 2.442, -1.263], [1.001, 1.916, -0.261], [-0.275, 2.869, 0.414], [1.262, 0.543, 0.286], [0.091, -0.381, 0.138], [-0.572, -1.053, 1.126], [-1.644, -1.849, 0.633], [-1.774, -1.758, -0.722], [-0.601, -0.709, -1.402], [1.505, 0.618, 1.347], [2.14, 0.135, -0.218], [-0.249, -0.959, 2.377], [-2.288, -2.453, 1.253], [-2.495, -2.244, -1.357]],
 "forces": [[0.017, 0.003, -0.009], [-0.027, -0.009, 0.022], [0.012, 0.003, -0.024], [-0.001, 0.007, 0.006], [-0.006, 0.0, 0.003], [0.115, 0.075, 0.215], [0.956, 0.281, 3.677], [-0.039, -0.061, 0.157], [0.032, 0.013, 0.008], [-0.023, -0.019, 0.034], [-0.014, -0.013, -0.008], [0.012, 0.003, -0.008], [-1.044, -0.294, -4.088], [0.004, 0.007, -0.002], [0.005, 0.005, 0.018]]}

## O=C(COC(F)(F)F)OCC(F)F

Energy above the relaxed shape: 7.679 eV

{"atoms": ["O", "C", "C", "O", "C", "F", "F", "F", "O", "C", "C", "F", "F", "H", "H", "H", "H", "H"],
 "positions": [[0.617, -0.294, -1.274], [0.207, 0.497, -0.416], [1.041, 1.267, 0.442], [2.445, 0.716, 0.373], [2.695, -0.224, 1.517], [3.829, -0.51, 1.139], [2.005, -1.166, 1.259], [2.663, 0.195, 2.592], [-1.094, 0.786, -0.272], [-1.95, 0.263, -0.988], [-2.459, -1.316, -0.858], [-2.862, -1.19, 0.5], [-3.175, -1.612, -1.608], [0.693, 1.134, 1.439], [1.095, 2.279, 0.172], [-2.861, 0.738, -1.096], [-1.508, 0.21, -2.326], [-1.485, -1.801, -0.845]],
 "forces": [[-1.144, 1.553, 1.982], [0.099, -3.212, -4.429], [3.853, -1.34, 1.294], [-3.046, 1.928, 2.164], [1.244, 4.001, -12.496], [7.889, -2.027, -0.402], [-6.611, -7.404, 0.119], [-1.229, 4.41, 10.863], [4.694, 3.356, 5.678], [-4.007, -6.292, -10.715], [18.951, 10.247, 16.235], [-1.123, -1.434, -0.256], [-16.071, -6.37, -14.848], [-0.425, 0.405, 0.943], [-0.091, 1.384, -0.302], [-1.646, 1.787, 0.367], [-1.142, 0.276, 3.472], [-0.194, -1.267, 0.332]]}